**Calculated tautomers (gas phase, 298.15 K, ±0.6 kcal/mol)**

tautomer A,tautomer B,ΔH (A to B) (kcal/mol),ΔG (A to B) (kcal/mol)
COCC(O)=Nc1cccc(SC)c1,COCC(=O)Nc1cccc(SC)c1,-15.2,-15.6
COC=C(O)Nc1cccc(SC)c1,COCC(=O)Nc1cccc(SC)c1,-26.0,-26.0
COCC(O)=Nc1ccccc1,COCC(=O)Nc1ccccc1,-14.8,-15.2
COC=C(O)Nc1ccccc1,COCC(=O)Nc1ccccc1,-25.6,-25.6